**Enthalpies of homolysis, computed (gas phase, 298.15 K, some bonds left out, machine-learned potential, ±0.02 eV)**

CC(C)c1cc(Br)cc([N+](=O)[O-])c1:

| bond | radicals formed | enthalpy of homolysis (eV) |
| --- | --- | --- |
| C-C | [CH3] + C[CH]c1cc(Br)cc([N+](=O)[O-])c1 | 3.336 |
| C-C | C[CH]C + O=[N+]([O-])c1c[c]cc(Br)c1 | 4.450 |
| C-Br | CC(C)c1c[c]cc([N+](=O)[O-])c1 + [Br] | 3.535 |
| C-H | [CH2]C(C)c1cc(Br)cc([N+](=O)[O-])c1 + [H] | 4.416 |
| C-H | C[C](C)c1cc(Br)cc([N+](=O)[O-])c1 + [H] | 3.754 |
| C-H | CC(C)c1[c]c(Br)cc([N+](=O)[O-])c1 + [H] | 4.937 |
| C-H | CC(C)c1cc(Br)[c]c([N+](=O)[O-])c1 + [H] | 5.077 |
| C-H | CC(C)c1[c]c([N+](=O)[O-])cc(Br)c1 + [H] | 5.003 |
| C-N | CC(C)c1c[c]cc(Br)c1 + O=[N+][O-] | 3.146 |

C=CCOc1cccc(CC)c1:

| bond | radicals formed | enthalpy of homolysis (eV) |
| --- | --- | --- |
| C-C | [CH]=C + [CH2]Oc1cccc(CC)c1 | 4.239 |
| C-O | [CH2]C=C + CCc1cccc([O])c1 | 2.219 |
| C-O | C=CC[O] + CCc1c[c]ccc1 | 4.411 |
| C-C | C=CCOc1c[c]ccc1 + [CH2]C | 4.422 |
| C-C | [CH2]c1cccc(OCC=C)c1 + [CH3] | 3.355 |
| C-H | [CH]=CCOc1cccc(CC)c1 + [H] | 4.838 |
| C-H | C=[C]COc1cccc(CC)c1 + [H] | 4.717 |
| C-H | C=C[CH]Oc1cccc(CC)c1 + [H] | 3.542 |
| C-H | C=CCOc1[c]ccc(CC)c1 + [H] | 4.889 |
| C-H | C=CCOc1c[c]cc(CC)c1 + [H] | 4.869 |
| C-H | C=CCOc1cc[c]c(CC)c1 + [H] | 4.923 |
| C-H | C=CCOc1cccc([CH]C)c1 + [H] | 3.785 |
| C-H | [CH2]Cc1cccc(OCC=C)c1 + [H] | 4.404 |
| C-H | C=CCOc1[c]c(CC)ccc1 + [H] | 4.874 |

CCc1cccc(S(=O)(=O)NCOC)c1:

| bond | radicals formed | enthalpy of homolysis (eV) |
| --- | --- | --- |
| C-C | [CH3] + [CH2]c1cccc(S(=O)(=O)NCOC)c1 | 3.383 |
| C-C | [CH2]C + COCNS(=O)(=O)c1c[c]ccc1 | 4.473 |
| C-S | CCc1c[c]ccc1 + COCN[S](=O)=O | 3.693 |
| N-S | CCc1cccc([S](=O)=O)c1 + COC[NH] | 3.217 |
| C-N | CCc1cccc(S([NH])(=O)=O)c1 + [CH2]OC | 3.870 |
| C-O | [CH2]NS(=O)(=O)c1cccc(CC)c1 + C[O] | 3.643 |
| C-O | CCc1cccc(S(=O)(=O)NC[O])c1 + [CH3] | 3.621 |
| C-H | [CH2]Cc1cccc(S(=O)(=O)NCOC)c1 + [H] | 4.424 |
| C-H | C[CH]c1cccc(S(=O)(=O)NCOC)c1 + [H] | 3.793 |
| C-H | CCc1[c]ccc(S(=O)(=O)NCOC)c1 + [H] | 4.898 |
| C-H | CCc1c[c]cc(S(=O)(=O)NCOC)c1 + [H] | 4.899 |
| C-H | CCc1cc[c]c(S(=O)(=O)NCOC)c1 + [H] | 4.962 |
| N-H | CCc1cccc(S(=O)(=O)[N]COC)c1 + [H] | 4.515 |
| C-H | CCc1cccc(S(=O)(=O)N[CH]OC)c1 + [H] | 4.143 |
| C-H | [CH2]OCNS(=O)(=O)c1cccc(CC)c1 + [H] | 4.232 |
| C-H | CCc1[c]c(S(=O)(=O)NCOC)ccc1 + [H] | 4.940 |

NCC1CCCCN1CN:

| bond | radicals formed | enthalpy of homolysis (eV) |
| --- | --- | --- |
| C-N | [NH2] + [CH2]C1CCCCN1CN | 3.686 |
| C-N | NCC1CCCC[N]1 + [CH2]N | 3.123 |
| C-N | [CH2]N1CCCCC1CN + [NH2] | 3.412 |
| N-H | [NH]CC1CCCCN1CN + [H] | 4.257 |
| C-H | N[CH]C1CCCCN1CN + [H] | 3.914 |
| C-H | NC[C]1CCCCN1CN + [H] | 3.882 |
| C-H | NCC1[CH]CCCN1CN + [H] | 4.284 |
| C-H | NCC1C[CH]CCN1CN + [H] | 4.266 |
| C-H | NCC1CC[CH]CN1CN + [H] | 4.289 |
| C-H | NCC1CCC[CH]N1CN + [H] | 3.900 |
| C-H | N[CH]N1CCCCC1CN + [H] | 3.903 |
| N-H | [NH]CN1CCCCC1CN + [H] | 4.326 |

Fc1ccc(CPC(F)F)cc1:

| bond | radicals formed | enthalpy of homolysis (eV) |
| --- | --- | --- |
| C-F | [F] + FC(F)PCc1cc[c]cc1 | 5.485 |
| C-C | Fc1cc[c]cc1 + [CH2]PC(F)F | 4.363 |
| C-P | [CH2]c1ccc(F)cc1 + FC(F)[PH] | 2.714 |
| C-P | Fc1ccc(C[PH])cc1 + F[CH]F | 3.080 |
| C-F | F[CH]PCc1ccc(F)cc1 + [F] | 4.917 |
| C-H | Fc1[c]cc(CPC(F)F)cc1 + [H] | 5.001 |
| C-H | Fc1c[c]c(CPC(F)F)cc1 + [H] | 4.922 |
| C-H | Fc1ccc([CH]PC(F)F)cc1 + [H] | 3.826 |
| P-H | Fc1ccc(C[P]C(F)F)cc1 + [H] | 3.545 |
| C-H | F[C](F)PCc1ccc(F)cc1 + [H] | 4.195 |

CCOCC1CCC(SC)O1:

| bond | radicals formed | enthalpy of homolysis (eV) |
| --- | --- | --- |
| C-C | [CH3] + [CH2]OCC1CCC(SC)O1 | 3.800 |
| C-O | [CH2]C + CSC1CCC(C[O])O1 | 3.730 |
| C-O | CC[O] + [CH2]C1CCC(SC)O1 | 3.732 |
| C-C | [CH2]OCC + CSC1CC[CH]O1 | 3.615 |
| C-S | CCOCC1CC[CH]O1 + C[S] | 3.049 |
| C-S | CCOCC1CCC([S])O1 + [CH3] | 3.250 |
| C-H | [CH2]COCC1CCC(SC)O1 + [H] | 4.449 |
| C-H | C[CH]OCC1CCC(SC)O1 + [H] | 4.131 |
| C-H | CCO[CH]C1CCC(SC)O1 + [H] | 4.122 |
| C-H | CCOC[C]1CCC(SC)O1 + [H] | 4.101 |
| C-H | CCOCC1[CH]CC(SC)O1 + [H] | 4.274 |
| C-H | CCOCC1C[CH]C(SC)O1 + [H] | 4.226 |
| C-H | CCOCC1CC[C](SC)O1 + [H] | 3.969 |
| C-H | [CH2]SC1CCC(COCC)O1 + [H] | 4.100 |

CC(=O)OCOc1cccc(F)c1:

| bond | radicals formed | enthalpy of homolysis (eV) |
| --- | --- | --- |
| C-C | [CH3] + O=[C]OCOc1cccc(F)c1 | 4.096 |
| C-O | C[C]=O + [O]COc1cccc(F)c1 | 4.220 |
| C-O | CC([O])=O + [CH2]Oc1cccc(F)c1 | 3.886 |
| C-O | [CH2]OC(C)=O + [O]c1cccc(F)c1 | 3.028 |
| C-O | CC(=O)OC[O] + Fc1c[c]ccc1 | 4.330 |
| C-F | CC(=O)OCOc1c[c]ccc1 + [F] | 5.482 |
| C-H | [CH2]C(=O)OCOc1cccc(F)c1 + [H] | 4.279 |
| C-H | CC(=O)O[CH]Oc1cccc(F)c1 + [H] | 4.310 |
| C-H | CC(=O)OCOc1[c]ccc(F)c1 + [H] | 4.949 |
| C-H | CC(=O)OCOc1c[c]cc(F)c1 + [H] | 4.907 |
| C-H | CC(=O)OCOc1cc[c]c(F)c1 + [H] | 5.038 |
| C-H | CC(=O)OCOc1[c]c(F)ccc1 + [H] | 5.024 |

COC(=O)CC(=O)NCC=O:

| bond | radicals formed | enthalpy of homolysis (eV) |
| --- | --- | --- |
| C-O | [CH3] + [O]C(=O)CC(=O)NCC=O | 3.896 |
| C-O | C[O] + O=[C]CC(=O)NCC=O | 4.399 |
| C-C | CO[C]=O + [CH2]C(=O)NCC=O | 3.889 |
| C-C | [CH2]C(=O)OC + O=[C]NCC=O | 3.669 |
| C-N | COC(=O)C[C]=O + [NH]CC=O | 4.334 |
| C-N | COC(=O)CC([NH])=O + [CH2]C=O | 3.958 |
| C-C | [CH2]NC(=O)CC(=O)OC + [CH]=O | 3.313 |
| C-H | [CH2]OC(=O)CC(=O)NCC=O + [H] | 4.334 |
| C-H | COC(=O)[CH]C(=O)NCC=O + [H] | 4.022 |
| N-H | COC(=O)CC(=O)[N]CC=O + [H] | 4.880 |
| C-H | COC(=O)CC(=O)N[CH]C=O + [H] | 3.482 |
| C-H | COC(=O)CC(=O)NC[C]=O + [H] | 3.902 |